# Calculated bond dissociation enthalpy by substituent (isolated molecules, 298.15 K, ±0.6 kcal/mol)

substituent: molecule, product, bond dissociation enthalpy (kcal/mol)
carboxy: CS(=O)(=O)CNS(=O)(=O)c1cccc(C(=O)O)c1, [CH2]S(C)(=O)=O + [NH]S(=O)(=O)c1cccc(C(=O)O)c1, 91.5
methyl: Cc1cccc(S(=O)(=O)NCS(C)(=O)=O)c1, Cc1cccc(S([NH])(=O)=O)c1 + [CH2]S(C)(=O)=O, 91.5
amino: CS(=O)(=O)CNS(=O)(=O)c1cccc(N)c1, [CH2]S(C)(=O)=O + [NH]S(=O)(=O)c1cccc(N)c1, 91.8
hydroxy: CS(=O)(=O)CNS(=O)(=O)c1cccc(O)c1, [CH2]S(C)(=O)=O + [NH]S(=O)(=O)c1cccc(O)c1, 93.7
isopropyl: CC(C)c1cccc(S(=O)(=O)NCS(C)(=O)=O)c1, CC(C)c1cccc(S([NH])(=O)=O)c1 + [CH2]S(C)(=O)=O, 93.8